**Bond dissociation enthalpies (calculated, isolated molecules, 298.15 K, ±2 kJ/mol)**

**C[N+](C)([O-])CCOC(F)(F)F**

bond: radicals formed, bond dissociation enthalpy (kJ/mol)
C-F: C[N+](C)([O-])CCO[C](F)F + [F] (fluorine atom), 535.9
C-O: C[N+](C)([O-])CC[O] + F[C](F)F, 430.7
C-H: [CH2][N+](C)([O-])CCOC(F)(F)F + [H] (hydrogen atom), 429.9
C-H: C[N+](C)([O-])[CH]COC(F)(F)F + [H] (hydrogen atom), 420.2
C-H: C[N+](C)([O-])C[CH]OC(F)(F)F + [H] (hydrogen atom), 413.9
C-O: [CH2]C[N+](C)(C)[O-] + [O]C(F)(F)F, 413.0
C-C: [CH2][N+](C)(C)[O-] + [CH2]OC(F)(F)F, 383.7

**C[N+](C)([O-])CCS**

C-H: [CH2][N+](C)([O-])CCS + [H] (hydrogen atom), 428.1
C-H: C[N+](C)([O-])[CH]CS + [H] (hydrogen atom), 411.5
C-H: C[N+](C)([O-])C[CH]S + [H] (hydrogen atom), 367.2
S-H: C[N+](C)([O-])CC[S] + [H] (hydrogen atom), 354.2
C-C: [CH2][N+](C)(C)[O-] + [CH2]S, 353.7
C-S: [CH2]C[N+](C)(C)[O-] + [SH] (sulfanyl radical), 312.3

**C[N+](C)([O-])CC[N+](=O)[O-]**

C-H: [CH2][N+](C)([O-])CC[N+](=O)[O-] + [H] (hydrogen atom), 431.9
C-H: C[N+](C)([O-])[CH]C[N+](=O)[O-] + [H] (hydrogen atom), 419.8
C-H: C[N+](C)([O-])C[CH][N+](=O)[O-] + [H] (hydrogen atom), 410.9
C-C: [CH2][N+](C)(C)[O-] + [CH2][N+](=O)[O-], 382.9
C-N: [CH2]C[N+](C)(C)[O-] + O=[N+][O-], 257.5

**C[N+](C)([O-])CC[Si](C)(C)C**

C-H: [CH2][N+](C)([O-])CC[Si](C)(C)C + [H] (hydrogen atom), 427.4
C-H: [CH2][Si](C)(C)CC[N+](C)(C)[O-] + [H] (hydrogen atom), 419.4
C-H: C[N+](C)([O-])[CH]C[Si](C)(C)C + [H] (hydrogen atom), 408.0
C-H: C[N+](C)([O-])C[CH][Si](C)(C)C + [H] (hydrogen atom), 405.4
C-Si: [CH2]C[N+](C)(C)[O-] + C[Si](C)C, 386.9
C-C: [CH2][N+](C)(C)[O-] + [CH2][Si](C)(C)C, 377.8
C-Si: C[Si](C)CC[N+](C)(C)[O-] + [CH3] (methyl radical), 369.4